Electron affinities of radicals (calculated, gas phase, 298.15 K, machine-learned potential, ±0.02 eV):

radical: anion; electron affinity (eV)
- Cc1cocc1C([O])=O: Cc1cocc1C(=O)[O-]; 3.600